## Reaction energies (computed, isolated molecules, 298.15 K, ±0.6 kcal/mol)

| reaction | ΔH (kcal/mol) | ΔG (kcal/mol) |
| --- | --- | --- |
| C=CSC(C=C)CC + BrBr ⇌ C=CC(CC)SC(Br)CBr | -26.9 | -15.0 |
| C=CSC(C=C)CC + O ⇌ C=CC(CC)SCCO | -8.4 | 3.2 |
| C=CSC(C=C)CC + BrBr ⇌ C=CSC(CC)C(Br)CBr | -27.5 | -15.8 |
| C=CSC(C=C)CC + O ⇌ C=CC(CC)SC(C)O | -12.5 | -1.0 |
| C=CSC(C=C)CC#N + BrBr ⇌ C=CSC(CC#N)C(Br)CBr | -28.0 | -16.4 |
| C=CSC(C=C)CC#N + O ⇌ C=CC(CC#N)SC(C)O | -13.8 | -2.6 |
| C=CSC(C=C)CC#N + [H][H] ⇌ C=CSC(CC)CC#N | -31.3 | -23.2 |
| C=CSC(C=C)CC#N + ClCl ⇌ C=CSC(Cl)(C=C)CC#N + Cl | -27.3 | -26.6 |